Conformers (calculated, gas phase, atoms numbered as in the SMILES, hydrogens last, ±0.004 eV)

CC(=O)N[C@H]1CC[C@H](C)C1

conformer: shape | ΔE (eV)
- 1: C1-C2-N4-C5 -180°; C2-N4-C5-C6 166° | 0.000
- 2: C1-C2-N4-C5 179°; C2-N4-C5-C6 168° | 0.002
- 3: C1-C2-N4-C5 180°; C2-N4-C5-C6 85° | 0.009
- 4: C1-C2-N4-C5 177°; C2-N4-C5-C6 -64° | 0.015
- 5: C1-C2-N4-C5 179°; C2-N4-C5-C6 69° | 0.021

CS(=O)(=O)[C@]1(C(F)F)CCCCN1

- 1: C1-S2-C5-C6 36°; S2-C5-C6-F7 -69°; S2 on C5 axial; C6 on C5 equatorial | 0.000
- 2: C1-S2-C5-C6 -75°; S2-C5-C6-F7 178°; S2 on C5 axial; C6 on C5 equatorial | 0.018
- 3: C1-S2-C5-C6 180°; S2-C5-C6-F7 84°; S2 on C5 equatorial; C6 on C5 axial | 0.062
- 4: C1-S2-C5-C6 -63°; S2-C5-C6-F7 -172°; S2 on C5 equatorial; C6 on C5 axial | 0.076
- 5: C1-S2-C5-C6 -77°; S2-C5-C6-F7 -176° | 0.143

O/N=C\c1nc(OC(F)(F)F)c(OC(F)(F)F)c2nc[nH]c12

- 1: H23-O1-N2-C3 -174°; N2-C3-C4-N5 159°; N5-C6-O7-C8 -5°; C6-O7-C8-F9 -178°; C6-C12-O13-C14 -97°; hydrogen bond N21-H···O1 2.00 Å | 0.000
- 2: H23-O1-N2-C3 -175°; N2-C3-C4-N5 161°; N5-C6-O7-C8 -2°; C6-O7-C8-F9 -179°; C6-C12-O13-C14 95°; hydrogen bond N21-H···O1 1.98 Å | 0.004
- 3: H23-O1-N2-C3 175°; N2-C3-C4-N5 -159°; N5-C6-O7-C8 4°; C6-O7-C8-F9 177°; C6-C12-O13-C14 130°; hydrogen bond N21-H···O1 1.99 Å | 0.057
- 4: H23-O1-N2-C3 175°; N2-C3-C4-N5 -159°; N5-C6-O7-C8 9°; C6-O7-C8-F9 176°; C6-C12-O13-C14 -133°; hydrogen bond N21-H···O1 1.99 Å | 0.059